Computed conformers (isolated molecules, atoms numbered as in the SMILES, hydrogens last, from a machine-learned potential, ±0.1 kcal/mol)

**NN[C@@]1(N/C=N/O)CCCC[C@H](/N=N/c2ccccc2)C1**

| conformer | shape | relative energy (kcal/mol) |
| --- | --- | --- |
| 1 | H22-N1-N2-C3 -154°; N1-N2-C3-N4 -52°; N2-C3-N4-C5 -44°; C3-N4-C5-N6 -10°; C5-N6-O7-H27 175°; hydrogen bond N2-H···N6 2.25 Å | 0.00 |
| 2 | H22-N1-N2-C3 -89°; N1-N2-C3-N4 53°; N2-C3-N4-C5 44°; C3-N4-C5-N6 11°; C5-N6-O7-H27 -174°; hydrogen bond N2-H···N6 2.27 Å | 0.26 |
| 3 | H22-N1-N2-C3 90°; N1-N2-C3-N4 -53°; N2-C3-N4-C5 -44°; C3-N4-C5-N6 -12°; C5-N6-O7-H27 174°; hydrogen bond N2-H···N6 2.27 Å | 0.75 |
| 4 | H22-N1-N2-C3 -92°; N1-N2-C3-N4 53°; N2-C3-N4-C5 49°; C3-N4-C5-N6 14°; C5-N6-O7-H27 -176° | 1.32 |
| 5 | H22-N1-N2-C3 -88°; N1-N2-C3-N4 53°; N2-C3-N4-C5 44°; C3-N4-C5-N6 10°; C5-N6-O7-H27 -176°; hydrogen bond N2-H···N6 2.27 Å | 1.58 |

**[N-]=[N+]=N/C=C/CO**

| conformer | shape | relative energy (kcal/mol) |
| --- | --- | --- |
| 1 | N2-N3-C4-C5 -179°; C4-C5-C6-O7 119°; C5-C6-O7-H12 -55° | 0.00 |
| 2 | N2-N3-C4-C5 179°; C4-C5-C6-O7 -8°; C5-C6-O7-H12 -69° | 0.54 |
| 3 | N2-N3-C4-C5 179°; C4-C5-C6-O7 119°; C5-C6-O7-H12 169° | 1.12 |
| 4 | N2-N3-C4-C5 180°; C4-C5-C6-O7 110°; C5-C6-O7-H12 60° | 1.21 |

12
[N-]=[N+]=N/C=C/CO conformer 1, 0.00 kcal/mol
N 3.995 0.746 -0.277
N 2.901 0.670 -0.561
N 1.743 0.656 -0.997
C 0.789 0.043 -0.157
C -0.489 -0.052 -0.527
C -1.520 -0.685 0.345
O -2.550 0.227 0.704
H 1.141 -0.351 0.790
H -0.804 0.359 -1.478
H -2.026 -1.492 -0.182
H -1.046 -1.112 1.234
H -2.134 0.992 1.106

12
[N-]=[N+]=N/C=C/CO conformer 2, 0.54 kcal/mol
N -0.096 -2.950 -2.695
N 0.177 -1.952 -2.231
N 0.549 -0.836 -1.853
C 0.123 -0.465 -0.555
C 0.489 0.706 -0.038
C 0.074 1.166 1.326
O -0.888 0.333 1.943
H -0.494 -1.166 -0.008
H 1.125 1.365 -0.616
H -0.283 2.199 1.267
H 0.936 1.170 1.994
H -1.713 0.430 1.464

12
[N-]=[N+]=N/C=C/CO conformer 3, 1.12 kcal/mol
N 3.029 -1.845 -2.196
N 2.388 -1.535 -1.314
N 1.774 -1.288 -0.270
C 0.719 -0.357 -0.397
C -0.023 -0.021 0.657
C -1.126 0.973 0.561
O -2.341 0.320 0.910
H 0.549 0.069 -1.379
H 0.165 -0.483 1.617
H -1.176 1.378 -0.454
H -0.935 1.803 1.248
H -3.022 0.986 1.014

12
[N-]=[N+]=N/C=C/CO conformer 4, 1.21 kcal/mol
N -3.460 2.209 0.436
N -2.377 1.885 0.509
N -1.168 1.664 0.651
C -0.727 0.403 0.193
C 0.555 0.054 0.289
C 1.059 -1.267 -0.190
O 1.870 -1.161 -1.356
H -1.472 -0.260 -0.233
H 1.259 0.756 0.720
H 0.225 -1.906 -0.473
H 1.612 -1.773 0.607
H 2.623 -0.605 -1.151

**CC(=O)Nc1ccc2cc(F)ccc2c1NOC#N**

| conformer | shape | relative energy (kcal/mol) |
| --- | --- | --- |
| 1 | C1-C2-N4-C5 -173°; C2-N4-C5-C6 -15°; C14-C15-N16-O17 81°; C15-N16-O17-C18 111° | 0.00 |
| 2 | C1-C2-N4-C5 -178°; C2-N4-C5-C6 -145°; C14-C15-N16-O17 -87°; C15-N16-O17-C18 -61°; hydrogen bond N16-H···O3 1.78 Å | 1.54 |
| 3 | C1-C2-N4-C5 -173°; C2-N4-C5-C6 135°; C14-C15-N16-O17 109°; C15-N16-O17-C18 -111°; hydrogen bond N16-H···O3 1.81 Å | 1.61 |
| 4 | C1-C2-N4-C5 -174°; C2-N4-C5-C6 137°; C14-C15-N16-O17 85°; C15-N16-O17-C18 53°; hydrogen bond N16-H···O3 1.84 Å | 1.68 |
| 5 | C1-C2-N4-C5 179°; C2-N4-C5-C6 2°; C14-C15-N16-O17 -96°; C15-N16-O17-C18 35° | 3.22 |

**C=CCNS(=O)(=O)CC(=O)OC**

| conformer | shape | relative energy (kcal/mol) |
| --- | --- | --- |
| 1 | C1-C2-C3-N4 -124°; C2-C3-N4-S5 77°; C3-N4-S5-O6 170°; N4-S5-C8-C9 -63°; S5-C8-C9-O10 56° | 0.00 |
| 2 | C1-C2-C3-N4 -120°; C2-C3-N4-S5 -162°; C3-N4-S5-O6 -178°; N4-S5-C8-C9 -63°; S5-C8-C9-O10 60° | 0.18 |
| 3 | C1-C2-C3-N4 121°; C2-C3-N4-S5 164°; C3-N4-S5-O6 -180°; N4-S5-C8-C9 73°; S5-C8-C9-O10 122° | 1.86 |
| 4 | C1-C2-C3-N4 121°; C2-C3-N4-S5 139°; C3-N4-S5-O6 -30°; N4-S5-C8-C9 -67°; S5-C8-C9-O10 73° | 1.90 |
| 5 | C1-C2-C3-N4 121°; C2-C3-N4-S5 163°; C3-N4-S5-O6 24°; N4-S5-C8-C9 -59°; S5-C8-C9-O10 88° | 3.14 |

**N#Cc1ccc([C@@](Br)(OCN)c2ncns2)c2c1CSCC2**

| conformer | shape | relative energy (kcal/mol) |
| --- | --- | --- |
| 1 | C5-C6-C7-Br8 0°; C6-C7-O9-C10 -53°; C7-O9-C10-N11 -171°; O9-C10-N11-H27 -62°; C6-C7-C12-N13 33° | 0.00 |
| 2 | C5-C6-C7-Br8 112°; C6-C7-O9-C10 174°; C7-O9-C10-N11 -120°; O9-C10-N11-H27 57°; C6-C7-C12-N13 -85° | 0.28 |
| 3 | C5-C6-C7-Br8 0°; C6-C7-O9-C10 -175°; C7-O9-C10-N11 115°; O9-C10-N11-H27 -64°; C6-C7-C12-N13 -134° | 2.11 |
| 4 | C5-C6-C7-Br8 108°; C6-C7-O9-C10 -168°; C7-O9-C10-N11 -160°; O9-C10-N11-H27 -61°; C6-C7-C12-N13 86° | 2.35 |
| 5 | C5-C6-C7-Br8 -136°; C6-C7-O9-C10 -70°; C7-O9-C10-N11 160°; O9-C10-N11-H27 61°; C6-C7-C12-N13 37° | 2.63 |

**NC(=O)/C(=C\S)C1CC1**

| conformer | shape | relative energy (kcal/mol) |
| --- | --- | --- |
| 1 | H10-N1-C2-O3 167°; N1-C2-C4-C5 179°; C4-C5-S6-H13 2°; C2-C4-C7-C8 75° | 0.00 |
| 2 | H10-N1-C2-O3 -7°; N1-C2-C4-C5 32°; C4-C5-S6-H13 -175°; C2-C4-C7-C8 85° | 4.80 |
| 3 | H10-N1-C2-O3 -160°; N1-C2-C4-C5 41°; C4-C5-S6-H13 9°; C2-C4-C7-C8 155° | 5.04 |
| 4 | H10-N1-C2-O3 -160°; N1-C2-C4-C5 39°; C4-C5-S6-H13 6°; C2-C4-C7-C8 -155° | 5.58 |

18
NC(=O)/C(=C\S)C1CC1 conformer 1, 0.00 kcal/mol
N -0.485 -0.456 2.162
C -0.333 -1.278 1.088
O -0.296 -2.497 1.238
C -0.255 -0.595 -0.227
C -0.094 -1.270 -1.385
S 0.077 -2.962 -1.701
C -0.407 0.890 -0.254
C 0.724 1.783 0.209
C 0.343 1.730 -1.243
H -0.316 0.528 2.075
H -0.435 -0.886 3.067
H -0.065 -0.689 -2.298
H -0.045 -3.330 -0.411
H -1.400 1.248 -0.005
H 1.646 1.296 0.490
H 0.480 2.673 0.769
H -0.166 2.583 -1.664
H 1.029 1.232 -1.911

18
NC(=O)/C(=C\S)C1CC1 conformer 2, 4.80 kcal/mol
N 0.457 -1.786 1.920
C 0.899 -0.618 1.377
O 2.000 -0.163 1.627
C -0.043 0.108 0.468
C -1.379 0.111 0.586
S -2.354 -0.752 1.768
C 0.644 0.942 -0.553
C 1.097 0.307 -1.840
C -0.020 1.316 -1.843
H 1.126 -2.312 2.453
H -0.333 -2.271 1.533
H -1.952 0.736 -0.083
H -3.525 -0.392 1.237
H 1.332 1.661 -0.132
H 2.058 0.597 -2.235
H 0.824 -0.725 -2.002
H -1.015 0.945 -2.039
H 0.182 2.298 -2.241

18
NC(=O)/C(=C\S)C1CC1 conformer 3, 5.04 kcal/mol
N -0.699 -2.428 -0.306
C -0.943 -1.282 0.402
O -1.539 -1.295 1.461
C -0.449 -0.003 -0.195
C -0.522 0.325 -1.495
S -1.138 -0.538 -2.887
C 0.051 0.963 0.820
C 1.055 2.019 0.475
C 1.465 0.846 1.326
H 0.034 -2.429 -0.994
H -0.875 -3.287 0.186
H -0.182 1.310 -1.787
H -1.701 -1.563 -2.236
H -0.684 1.217 1.572
H 0.951 2.982 0.950
H 1.441 2.052 -0.533
H 2.096 0.103 0.862
H 1.640 1.008 2.378

18
NC(=O)/C(=C\S)C1CC1 conformer 4, 5.58 kcal/mol
N -0.026 2.513 -0.964
C 0.615 1.428 -0.424
O 1.809 1.436 -0.200
C -0.237 0.233 -0.124
C -1.241 -0.211 -0.898
S -1.854 0.322 -2.447
C 0.172 -0.494 1.107
C -0.132 -1.950 1.316
C 1.277 -1.512 1.028
H -1.021 2.596 -0.853
H 0.512 3.362 -0.991
H -1.785 -1.086 -0.565
H -0.918 1.239 -2.715
H 0.185 0.119 1.999
H -0.652 -2.488 0.539
H -0.374 -2.263 2.319
H 2.000 -1.529 1.828
H 1.671 -1.717 0.045